## Enthalpies of homolysis of CC(CBr)OC(=O)CC(=O)O (computed, isolated molecules, 298.15 K, ±0.5 kcal/mol)

bond: radicals formed | enthalpy of homolysis (kcal/mol)
C-C: [CH3] (methyl radical) + O=C(O)CC(=O)O[CH]CBr | 87.7
C-C: C[CH]OC(=O)CC(=O)O + [CH2]Br | 89.1
C-Br: [CH2]C(C)OC(=O)CC(=O)O + [Br] (bromine atom) | 70.9
C-O: C[CH]CBr + [O]C(=O)CC(=O)O | 88.6
C-O: CC([O])CBr + O=[C]CC(=O)O | 101.7
C-C: CC(CBr)O[C]=O + [CH2]C(=O)O | 87.6
C-C: [CH2]C(=O)OC(C)CBr + O=[C]O | 86.9
C-O: CC(CBr)OC(=O)C[C]=O + [OH] (hydroxyl radical) | 109.5
C-H: [CH2]C(CBr)OC(=O)CC(=O)O + [H] (hydrogen atom) | 103.4
C-H: C[C](CBr)OC(=O)CC(=O)O + [H] (hydrogen atom) | 96.5
C-H: CC([CH]Br)OC(=O)CC(=O)O + [H] (hydrogen atom) | 99.6
C-H: CC(CBr)OC(=O)[CH]C(=O)O + [H] (hydrogen atom) | 97.3
O-H: CC(CBr)OC(=O)CC([O])=O + [H] (hydrogen atom) | 111.0